Computed electron affinities of radicals (isolated molecules, 298.15 K, machine-learned potential, ±1.8 kJ/mol):

radical: anion, electron affinity (kJ/mol)
- [O]C(=O)CCO[SiH3]: O=C([O-])CCO[SiH3], 345.5
- O=C(O)[CH]CO[SiH3]: O=C(O)[CH-]CO[SiH3], 221.4
- O=C(O)[CH]O[SiH3]: O=C(O)[CH-]O[SiH3], 148.7
- [O]C(=O)[SiH2]OCS: O=C([O-])[SiH2]OCS, 321.9
- O=C(O)[SiH2]OC[S]: O=C(O)[SiH2]OC[S-], 328.6
- O=C[CH]O[SiH2]CO: O=C[CH-]O[SiH2]CO, 210.1